# Reaction thermochemistry, calculated (gas phase, 298.15 K, from a machine-learned potential, ±0.03 eV)

reaction: reaction enthalpy (eV)
- ON=Cc1ccnnc1 + O[N+](=O)[O-] -> O=[N+]([O-])c1cc(C=NO)cnn1 + O: -1.086
- ON=Cc1ccnnc1 + O[N+](=O)[O-] -> O=[N+]([O-])c1nnccc1C=NO + O: -0.993
- ON=Cc1ccnnc1 + [H][H] -> ONCc1ccnnc1: -0.557
- ON=Cc1ccnnc1 + C -> C=NO + Cc1ccnnc1: 0.281
- ON=Cc1ccnnc1 + ClCl -> ON=Cc1cnnc(Cl)c1 + Cl: -1.251
- ON=Cc1ccnnc1 + ClCl -> ON=Cc1cnncc1Cl + Cl: -1.199
- ON=Cc1ccns1 + [H][H] -> ONCc1ccns1: -0.465
- ON=Cc1ccns1 + ClCl -> ON=Cc1cc(Cl)ns1 + Cl: -1.244
- ON=Cc1ccns1 + O[N+](=O)[O-] -> O=[N+]([O-])c1cc(C=NO)sn1 + O: -1.120
- ON=Cc1ccns1 + O[N+](=O)[O-] -> O=[N+]([O-])c1cnsc1C=NO + O: -1.081
- ON=Cc1ccns1 + ClCl -> ON=Cc1sncc1Cl + Cl: -1.170
- ON=Cc1ccns1 + C -> C=NO + Cc1ccns1: 0.359
- ON=Cc1ccoc1 + O[N+](=O)[O-] -> O=[N+]([O-])c1cc(C=NO)co1 + O: -1.060
- ON=Cc1ccoc1 + ClCl -> ON=Cc1ccoc1Cl + Cl: -1.154
- ON=Cc1ccoc1 + C -> C=NO + Cc1ccoc1: 0.375
- ON=Cc1ccoc1 + ClCl -> ON=Cc1coc(Cl)c1 + Cl: -1.134
- ON=Cc1ccoc1 + O[N+](=O)[O-] -> O=[N+]([O-])c1cocc1C=NO + O: -1.109
- ON=Cc1ccoc1 + [H][H] -> ONCc1ccoc1: -0.484